**Car of single atoms of C, C26, computed**

Start (Å):
C -5.64 -0.07 0.04
C -4.07 -0.04 -0.02
C -2.21 0.01 0.04
C -0.70 -0.08 0.04
C 1.06 0.06 0.11
C 2.62 0.12 0.00
C 4.20 -0.01 0.06
C 5.62 0.38 -0.02
C 5.66 2.03 -0.02
C 4.33 2.28 0.01
C 2.70 2.54 -0.02
C 2.11 3.98 -0.11
C 0.64 4.56 -0.09
C -1.05 4.54 -0.08
C -2.49 4.19 -0.07
C -3.23 2.68 0.02
C -4.54 2.33 -0.03
C -5.57 1.60 0.02
C -1.77 -1.78 -0.00
C -4.94 -1.72 -0.02
C -4.15 -3.11 0.02
C -2.47 -3.03 -0.02
C 4.99 -1.70 0.11
C 1.92 -1.68 0.02
C 2.59 -3.05 -0.05
C 4.36 -2.96 -0.08

Relaxed: C26
Energy released: 1017 kcal/mol, ±2%

---

**Ladder of single atoms of C and O, C12O5**

Start (Å):
O -0.07 0.08 0.01
C 0.03 1.26 -0.04
C 0.04 2.57 0.09
O -0.01 3.62 -0.10
C 0.00 5.03 -0.05
C -0.07 6.27 -0.00
C 0.04 7.49 0.09
C 2.59 0.04 -0.03
C 2.68 1.28 -0.04
C 2.61 2.43 -0.01
C 2.69 3.72 0.09
O 2.61 5.04 -0.04
C 2.68 6.18 -0.12
O 2.64 7.54 0.00
O 1.33 1.38 -0.03
C 1.42 3.96 0.05
C 1.31 6.48 0.01

Relaxed: C11O3 and CO2
Energy released: 4137 kJ/mol, ±2%

Relaxed positions (Å):
O -2.01 0.60 0.84
C -1.11 1.01 0.23
C -0.10 1.48 -0.48
O -0.02 2.78 -0.85
C 0.62 4.91 -0.09
C 0.57 6.15 0.06
C 0.51 7.45 0.20
C 3.07 0.44 0.26
C 1.94 0.55 -0.35
C 2.61 1.82 0.28
C 2.06 2.94 0.23
O 3.77 6.01 0.05
C 4.06 7.13 0.13
O 4.36 8.25 0.20
O 0.82 0.52 -1.01
C 0.91 3.61 -0.18
C 0.49 8.72 0.34

Heated to 2200 K, 1.5 ps at each temperature: C9O, CO2 (carbon dioxide) and 2 CO (carbon monoxide)

---

**Snake of single atoms of Si, Si12**

Start (Å):
Si -0.09 -0.09 -0.01
Si 1.07 1.61 0.06
Si 2.58 2.64 0.08
Si 4.07 1.30 -0.08
Si 5.09 -0.23 -0.01
Si 6.22 -1.96 -0.07
Si 7.81 -2.59 0.05
Si 9.15 -1.20 -0.01
Si 10.19 0.52 -0.01
Si 11.31 2.05 -0.00
Si 13.00 2.48 0.03
Si 14.28 0.92 0.00

Relaxed: Si12
Energy released: 23.8 eV, ±2%

Relaxed positions (Å):
Si 4.08 1.53 -0.62
Si 6.29 2.56 -0.33
Si 7.53 2.28 -2.40
Si 5.79 0.66 -2.03
Si 5.41 0.01 0.58
Si 6.31 -2.11 0.98
Si 8.70 -1.61 0.25
Si 6.78 -1.31 -1.16
Si 8.20 0.74 -0.81
Si 7.24 1.34 1.45
Si 8.73 0.83 3.11
Si 9.61 0.57 1.00